Reaction thermochemistry, computed (isolated molecules, 298.15 K, ±3 kJ/mol)

reaction	ΔH (kJ/mol)	ΔG (kJ/mol)
NC(=O)C1CC(=O)N(C(N)=O)C1 + ClCl -> NC(=O)C1CC(=O)N(C(N)=O)C1Cl + Cl	-126	-122
NC(=O)C1CC(=O)N(C(N)=O)C1 + ClCl -> NC(=O)C1CN(C(N)=O)C(=O)C1Cl + Cl	-110	-107
NC(=O)C1CC(=O)N(C2CC2)C1 + ClCl -> NC(=O)C1CC(=O)N(C2(Cl)CC2)C1 + Cl	-128	-123
NC(=O)C1CC(=O)N(C2CC2)C1 + O -> N + O=C(O)C1CC(=O)N(C2CC2)C1	4	8